Calculated conformers of CS(=O)(=O)[C@H]1[C@H](Cl)S[C@@]2(F)CCC[C@H]12 (gas phase, atoms numbered as in the SMILES, hydrogens last, ±0.4 kJ/mol)

{"conformer": "1", "shape": "C1-S2-C5-C6 67°", "energy_above_the_lowest_kj_per_mol": 0.00}
{"conformer": "2", "shape": "C1-S2-C5-C6 161°", "energy_above_the_lowest_kj_per_mol": 11.08}
{"conformer": "3", "shape": "C1-S2-C5-C6 -70°", "energy_above_the_lowest_kj_per_mol": 17.51}